# Bonds broken and formed (calculated, gas phase, 298.15 K, bond dissociation enthalpies in kcal/mol, ±0.5 kcal/mol)

CCCCC(Br)SC + [H][H] -> C + CCCCC(S)Br
Broken: C-S in CCCCC(Br)SC 75.6, H-H in [H][H] 104.1
Formed: C-H in C 104.7, S-H in CCCCC(S)Br 87.2
ΔH = 179.7 - 191.9 = -12.2 kcal/mol

CB(C)CC(C)(C)C + Cl -> CB(C)C(Cl)C(C)(C)C + [H][H]
Broken: C-H in CB(C)CC(C)(C)C 92.1, Cl-H in Cl 103.0
Formed: C-Cl in CB(C)C(Cl)C(C)(C)C 77.5, H-H in [H][H] 104.1
ΔH = 195.1 - 181.6 = 13.5 kcal/mol

CC(=O)c1cccnc1 + S -> Sc1cccnc1 + CC=O
Broken: C-C in CC(=O)c1cccnc1 97.8, S-H in S 90.9
Formed: C-S in Sc1cccnc1 87.8, C-H in CC=O 89.1
ΔH = 188.7 - 176.9 = 11.8 kcal/mol

C=C(C)C(Cl)CC + CCl -> C=C(C)C(C)Cl + CCCl
Broken: C-C in C=C(C)C(Cl)CC 75.6, C-Cl in CCl 83.6
Formed: C-C in C=C(C)C(C)Cl 76.1, C-Cl in CCCl 84.7
ΔH = 159.2 - 160.8 = -1.6 kcal/mol

O=C(O)CCC(O)Br + [H][H] -> Br + O=C(O)CCCO
Broken: Br-C in O=C(O)CCC(O)Br 67.9, H-H in [H][H] 104.1
Formed: Br-H in Br 87.2, C-H in O=C(O)CCCO 93.0
ΔH = 172.0 - 180.2 = -8.2 kcal/mol

O=CC(C(=O)O)C(=O)O + Cl -> O=CCl + O=C(O)CC(=O)O
Broken: C-C in O=CC(C(=O)O)C(=O)O 73.5, Cl-H in Cl 103.0
Formed: C-Cl in O=CCl 82.9, C-H in O=C(O)CC(=O)O 93.3
ΔH = 176.5 - 176.2 = 0.3 kcal/mol